## Calculated bond dissociation enthalpy by substituent (gas phase, 298.15 K, from a machine-learned potential, ±1.8 kJ/mol)

{"substituent": "chloromethyl", "molecule": "COCC(N)CCl", "product": "COCC([NH])CCl + [H]", "bond_dissociation_enthalpy_kj_per_mol": 428}
{"substituent": "2-hydroxyethyl", "molecule": "COCC(N)CCO", "product": "COCC([NH])CCO + [H]", "bond_dissociation_enthalpy_kj_per_mol": 420}
{"substituent": "methyl", "molecule": "COCC(C)N", "product": "COCC(C)[NH] + [H]", "bond_dissociation_enthalpy_kj_per_mol": 422}
{"substituent": "propargyl", "molecule": "C#CCC(N)COC", "product": "C#CCC([NH])COC + [H]", "bond_dissociation_enthalpy_kj_per_mol": 423}
{"substituent": "fluoromethyl", "molecule": "COCC(N)CF", "product": "COCC([NH])CF + [H]", "bond_dissociation_enthalpy_kj_per_mol": 424}
{"substituent": "H", "molecule": "COCCN", "product": "COCC[NH] + [H]", "bond_dissociation_enthalpy_kj_per_mol": 421}
{"substituent": "2-oxopropyl", "molecule": "COCC(N)CC(C)=O", "product": "COCC([NH])CC(C)=O + [H]", "bond_dissociation_enthalpy_kj_per_mol": 422}
{"substituent": "hydroxy", "molecule": "COCC(N)O", "product": "COCC([NH])O + [H]", "bond_dissociation_enthalpy_kj_per_mol": 429}
{"substituent": "carboxy", "molecule": "COCC(N)C(=O)O", "product": "COCC([NH])C(=O)O + [H]", "bond_dissociation_enthalpy_kj_per_mol": 425}
{"substituent": "aminomethyl", "molecule": "COCC(N)CN", "product": "COCC([NH])CN + [H]", "bond_dissociation_enthalpy_kj_per_mol": 420}